Computed positions (Å), displacements from the relaxed shape (Å), forces (eV/Å, ±0.009) and work on the way back, half of force times distance (eV), distorted molecules. Atoms in the order of the SMILES, hydrogens last

CP(C)C1=C[C@@H](S(C)(=O)=O)C1:

Positions:
C1 -2.078 -2.050 -1.620
P2 -2.506 -0.351 -0.897
C3 -1.906 0.711 -2.334
C4 -1.014 -0.306 0.098
C5 -0.189 -1.138 0.651
C6 0.556 -0.113 1.476
S7 2.251 0.070 0.989
C8 2.874 1.516 1.831
O9 2.255 0.395 -0.461
O10 2.951 -1.063 1.449
C11 -0.401 1.027 0.756
H12 -1.112 -2.175 -1.953
H13 -2.298 -2.830 -0.834
H14 -2.826 -2.229 -2.419
H15 -2.485 0.526 -3.127
H16 -0.835 0.332 -2.674
H17 -1.785 1.717 -1.943
H18 -0.074 -2.196 0.713
H19 0.538 -0.115 2.608
H20 2.697 1.380 2.867
H21 2.254 2.385 1.598
H22 3.888 1.635 1.482
H23 -1.001 1.464 1.532
H24 -0.008 1.640 0.127

Displacements:
C1 0.045 0.030 -0.008
P2 -0.055 0.052 0.049
C3 -0.095 0.076 -0.010
C4 0.020 -0.041 -0.056
C5 -0.008 -0.003 -0.080
C6 -0.014 -0.047 -0.009
S7 -0.010 -0.015 0.034
C8 0.040 0.006 0.003
O9 -0.025 0.005 -0.014
O10 -0.022 -0.004 -0.001
C11 0.018 0.078 -0.081
H12 -0.012 -0.001 0.024
H13 0.000 -0.010 -0.001
H14 -0.009 0.052 0.008
H15 0.019 -0.050 0.035
H16 -0.015 0.016 -0.030
H17 -0.020 0.042 0.058
H18 -0.032 0.007 0.029
H19 -0.039 0.011 0.033
H20 -0.075 0.054 -0.029
H21 0.013 0.012 0.064
H22 0.017 -0.011 -0.045
H23 0.059 0.005 -0.022
H24 -0.055 -0.030 -0.038

Forces:
C1 -3.893 -0.217 1.391
P2 1.083 -1.207 -1.112
C3 4.728 -1.210 3.111
C4 -1.647 3.865 -0.500
C5 1.798 -1.021 2.169
C6 -0.017 1.837 0.033
S7 -0.768 1.915 -3.469
C8 -1.368 0.131 -0.716
O9 0.079 -0.571 2.530
O10 1.063 -1.385 0.663
C11 -2.185 -6.990 4.236
H12 2.134 0.079 -0.794
H13 0.249 0.821 -0.716
H14 0.594 -0.056 0.234
H15 -2.606 0.097 -2.887
H16 -1.945 0.782 0.894
H17 -0.375 0.196 -0.592
H18 -0.075 -0.496 -0.294
H19 -0.208 -0.255 -1.262
H20 0.654 -0.409 1.099
H21 0.195 -0.119 -0.567
H22 0.261 0.031 0.292
H23 -0.494 0.372 0.003
H24 2.741 3.811 -3.747

Work:
C1 0.096
P2 0.088
C3 0.286
C4 0.082
C5 0.092
C6 0.043
S7 0.069
C8 0.028
O9 0.020
O10 0.009
C11 0.464
H12 0.022
H13 0.004
H14 0.003
H15 0.078
H16 -0.007
H17 0.009
H18 0.005
H19 0.018
H20 0.052
H21 0.018
H22 0.005
H23 0.014
H24 0.061

Sum of the work: 1.560 eV. Energy above the relaxed shape: 1.536 eV

CC(C)(C)/C=C\C=C/C=O:

Positions:
C1 2.989 -0.034 -0.013
C2 1.437 0.280 0.301
C3 0.988 0.629 1.717
C4 1.085 1.668 -0.759
C5 0.662 -0.783 -0.364
C6 -0.670 -1.138 -0.613
C7 -1.739 -0.206 -0.232
C8 -3.176 -0.348 -0.264
C9 -3.800 -1.588 -0.857
O10 -4.985 -1.764 -0.814
H11 3.034 -0.784 0.788
H12 3.291 -0.004 -1.011
H13 3.364 0.963 0.402
H14 -0.149 0.935 1.846
H15 1.157 -0.117 2.230
H16 1.584 1.473 2.023
H17 1.546 2.584 -0.204
H18 1.441 1.255 -1.777
H19 -0.056 1.954 -0.606
H20 1.060 -1.608 -0.532
H21 -1.076 -1.988 -0.696
H22 -1.544 0.830 0.179
H23 -3.794 0.388 0.075
H24 -3.090 -2.390 -1.075

Displacements:
C1 0.142 -0.104 -0.166
C2 0.089 -0.093 0.096
C3 0.014 -0.045 0.056
C4 0.006 0.072 -0.081
C5 0.050 0.066 -0.054
C6 0.039 -0.072 -0.158
C7 0.041 -0.066 -0.095
C8 -0.073 0.020 0.015
C9 -0.099 0.016 -0.069
O10 -0.083 -0.010 0.082
H11 -0.057 0.009 0.015
H12 0.127 0.142 -0.142
H13 -0.058 0.041 -0.113
H14 -0.072 0.005 0.073
H15 -0.018 0.073 -0.065
H16 0.017 -0.039 -0.006
H17 -0.129 0.143 0.126
H18 0.089 -0.135 -0.065
H19 -0.088 0.059 0.057
H20 -0.193 0.064 0.074
H21 -0.080 0.044 0.152
H22 -0.050 0.003 -0.074
H23 0.022 -0.013 0.083
H24 -0.072 0.028 0.001

Forces:
C1 -2.903 3.587 5.324
C2 -1.424 3.175 -5.066
C3 -2.737 7.171 -5.277
C4 -0.773 -0.720 2.888
C5 -6.222 2.882 1.096
C6 2.127 9.859 3.042
C7 -3.770 2.013 0.486
C8 4.953 -3.313 -2.184
C9 1.201 1.483 2.294
O10 -1.180 -0.377 -0.633
H11 1.708 -0.567 -1.112
H12 0.114 -1.207 -1.455
H13 0.475 -1.470 -0.217
H14 2.380 -0.735 -0.685
H15 1.562 -7.249 5.725
H16 0.163 0.273 0.438
H17 0.109 -1.564 -1.702
H18 -0.753 1.624 1.532
H19 2.198 -1.069 -1.086
H20 5.207 -6.945 -1.467
H21 -1.547 -7.000 -1.602
H22 0.511 -1.448 -0.510
H23 -1.462 1.855 0.832
H24 0.063 -0.256 -0.661

Work:
C1 0.835
C2 0.454
C3 0.328
C4 0.145
C5 0.090
C6 0.554
C7 0.167
C8 0.230
C9 0.127
O10 -0.025
H11 0.060
H12 -0.025
H13 0.032
H14 0.113
H15 0.465
H16 0.005
H17 0.226
H18 0.193
H19 0.159
H20 0.779
H21 0.214
H22 -0.004
H23 -0.006
H24 0.006

Sum of the work: 5.121 eV. Energy above the relaxed shape: 5.295 eV

COP(=O)(OC)OC[C@@H](C)O:

Positions:
C1 -1.175 -0.725 2.949
O2 -1.699 -0.798 1.719
P3 -1.096 -0.003 0.449
O4 -0.520 1.316 1.068
O5 -2.018 -0.021 -0.666
C6 -3.026 0.971 -0.291
O7 -0.062 -1.048 0.129
C8 1.007 -0.864 -1.076
C9 2.188 0.000 -0.691
C10 3.316 -0.042 -2.014
O11 1.507 1.647 -0.729
H12 -0.203 -1.167 3.017
H13 -1.016 0.195 3.518
H14 -1.809 -1.195 3.734
H15 -3.851 0.821 0.156
H16 -2.644 1.962 -0.704
H17 -3.399 0.558 -1.381
H18 1.298 -1.882 -1.254
H19 0.388 -0.473 -1.763
H20 2.449 -0.054 0.347
H21 2.572 0.279 -2.821
H22 3.800 0.730 -1.497
H23 3.638 -1.063 -1.855
H24 1.067 1.709 -0.010

Displacements:
C1 0.002 0.024 -0.126
O2 0.057 0.020 -0.044
P3 -0.054 0.062 -0.140
O4 0.047 0.037 0.135
O5 0.069 0.104 -0.090
C6 0.067 0.073 0.360
O7 -0.118 0.036 -0.009
C8 0.102 -0.005 -0.066
C9 0.137 -0.097 0.037
C10 0.209 0.010 -0.209
O11 -0.136 0.201 0.011
H12 0.054 0.162 -0.087
H13 -0.042 -0.091 0.178
H14 0.096 -0.016 -0.019
H15 -0.045 0.045 -0.005
H16 -0.014 0.082 -0.107
H17 0.193 -0.206 0.223
H18 0.010 -0.035 0.003
H19 0.085 0.013 0.076
H20 -0.027 0.116 0.100
H21 -0.102 0.129 -0.036
H22 -0.101 0.062 0.135
H23 0.106 -0.008 -0.050
H24 0.117 0.137 0.063

Forces:
C1 0.809 -0.137 4.460
O2 -2.444 0.611 -2.998
P3 6.538 3.460 10.195
O4 -2.041 -3.115 -2.629
O5 -2.355 -0.645 -1.090
C6 3.654 2.137 -11.935
O7 4.350 -1.762 -2.910
C8 0.348 -0.785 4.824
C9 -2.764 3.103 -2.544
C10 -5.193 0.124 3.165
O11 6.995 -4.042 -8.692
H12 0.641 -0.721 -0.228
H13 -0.265 1.094 -1.378
H14 0.006 -0.555 -1.114
H15 -4.827 -1.557 4.875
H16 -0.634 -1.095 1.857
H17 -1.502 2.355 1.656
H18 -0.005 -0.413 -0.127
H19 -1.449 1.386 -2.909
H20 0.777 -0.351 0.185
H21 1.829 -0.717 0.748
H22 1.960 1.144 -0.623
H23 0.607 0.120 -0.950
H24 -5.038 0.360 8.160

Work:
C1 0.282
O2 -0.002
P3 0.783
O4 0.283
O5 0.066
C6 1.948
O7 0.275
C8 0.139
C9 0.387
C10 0.873
O11 0.930
H12 0.031
H13 0.167
H14 -0.015
H15 -0.061
H16 0.140
H17 0.203
H18 -0.007
H19 0.163
H20 0.022
H21 0.153
H22 0.106
H23 -0.055
H24 0.013

Sum of the work: 6.821 eV. Energy above the relaxed shape: 7.849 eV